# Tautomeric equilibria, computed (gas phase, 298.15 K, ±2 kJ/mol)

tautomer A: tautomer B | ΔH (A to B) (kJ/mol) | ΔG (A to B) (kJ/mol)
NC(=O)CC(=O)Cc1ccccc1: NC(=O)C=C(O)Cc1ccccc1 | -7 | -7
NC(=O)CC(=O)Cc1ccccc1: NC(O)=CC(=O)Cc1ccccc1 | 16 | 20
NC(=O)CC(=O)Cc1ccccc1: N=C(O)C=C(O)Cc1ccccc1 | 68 | 71
NC(=O)CC(=O)Cc1ccccc1: NC(=O)CC(O)=Cc1ccccc1 | 25 | 27